Conformers of N#Cc1ccc([P@H]CC2CCC2)cc1, computed (gas phase, atoms numbered as in the SMILES, hydrogens last, ±0.4 kJ/mol)

conformer: shape, ΔE (kJ/mol)
1: C5-C6-P7-C8 -77°; C6-P7-C8-C9 -49°; P7-C8-C9-C10 -65°, 0.0
2: C5-C6-P7-C8 -72°; C6-P7-C8-C9 -57°; P7-C8-C9-C10 -180°, 2.6
3: C5-C6-P7-C8 -100°; C6-P7-C8-C9 76°; P7-C8-C9-C10 65°, 3.7
4: C5-C6-P7-C8 -114°; C6-P7-C8-C9 78°; P7-C8-C9-C10 -75°, 3.8
5: C5-C6-P7-C8 -78°; C6-P7-C8-C9 -170°; P7-C8-C9-C10 71°, 4.8